Conformers, calculated (gas phase, atoms numbered as in the SMILES, hydrogens last, ±0.004 eV)

C#C[C@H]1N[C@H]1C(=O)OC:

{"conformer": "1", "shape": "N4-C5-C6-O7 9°; C5-C6-O8-C9 -179°", "relative_energy_ev": 0.000}
{"conformer": "2", "shape": "N4-C5-C6-O7 -173°; C5-C6-O8-C9 175°", "relative_energy_ev": 0.060}
{"conformer": "3", "shape": "N4-C5-C6-O7 -171°; C5-C6-O8-C9 176°", "relative_energy_ev": 0.193}
{"conformer": "4", "shape": "N4-C5-C6-O7 14°; C5-C6-O8-C9 -178°", "relative_energy_ev": 0.206}
{"conformer": "5", "shape": "N4-C5-C6-O7 -3°; C5-C6-O8-C9 -9°; hydrogen bond N4-H···O7 2.27 Å", "relative_energy_ev": 0.314}

C#C[C@H]1N[C@@H]1C(=O)OC:

{"conformer": "1", "shape": "N4-C5-C6-O7 -21°; C5-C6-O8-C9 179°", "relative_energy_ev": 0.000}
{"conformer": "2", "shape": "N4-C5-C6-O7 158°; C5-C6-O8-C9 -178°", "relative_energy_ev": 0.082}
{"conformer": "3", "shape": "N4-C5-C6-O7 -41°; C5-C6-O8-C9 179°", "relative_energy_ev": 0.102}
{"conformer": "4", "shape": "N4-C5-C6-O7 141°; C5-C6-O8-C9 179°", "relative_energy_ev": 0.114}
{"conformer": "5", "shape": "N4-C5-C6-O7 -9°; C5-C6-O8-C9 5°; hydrogen bond N4-H···O7 2.25 Å", "relative_energy_ev": 0.311}

C#CC/C=C/C=C\CC:

{"conformer": "1", "shape": "C2-C3-C4-C5 0°; C4-C5-C6-C7 -180°; C6-C7-C8-C9 -112°", "relative_energy_ev": 0.000}
{"conformer": "2", "shape": "C2-C3-C4-C5 122°; C4-C5-C6-C7 179°; C6-C7-C8-C9 -112°", "relative_energy_ev": 0.031}
{"conformer": "3", "shape": "C2-C3-C4-C5 -123°; C4-C5-C6-C7 -180°; C6-C7-C8-C9 -115°", "relative_energy_ev": 0.031}
{"conformer": "4", "shape": "C2-C3-C4-C5 0°; C4-C5-C6-C7 180°; C6-C7-C8-C9 0°", "relative_energy_ev": 0.129}
{"conformer": "5", "shape": "C2-C3-C4-C5 1°; C4-C5-C6-C7 43°; C6-C7-C8-C9 -108°", "relative_energy_ev": 0.135}

C#CC/C=C\C=C/CC:

{"conformer": "1", "shape": "C2-C3-C4-C5 -125°; C4-C5-C6-C7 -179°; C6-C7-C8-C9 118°", "relative_energy_ev": 0.000}
{"conformer": "2", "shape": "C2-C3-C4-C5 -122°; C4-C5-C6-C7 180°; C6-C7-C8-C9 -111°", "relative_energy_ev": 0.000}
{"conformer": "3", "shape": "C2-C3-C4-C5 122°; C4-C5-C6-C7 -56°; C6-C7-C8-C9 -129°", "relative_energy_ev": 0.055}
{"conformer": "4", "shape": "C2-C3-C4-C5 -135°; C4-C5-C6-C7 -54°; C6-C7-C8-C9 -130°", "relative_energy_ev": 0.061}
{"conformer": "5", "shape": "C2-C3-C4-C5 -134°; C4-C5-C6-C7 -58°; C6-C7-C8-C9 126°", "relative_energy_ev": 0.078}

C#CC/C=C\C=C\CC:

{"conformer": "1", "shape": "C2-C3-C4-C5 -125°; C4-C5-C6-C7 -179°; C6-C7-C8-C9 -120°", "relative_energy_ev": 0.000}
{"conformer": "2", "shape": "C2-C3-C4-C5 118°; C4-C5-C6-C7 -180°; C6-C7-C8-C9 -118°", "relative_energy_ev": 0.001}
{"conformer": "3", "shape": "C2-C3-C4-C5 -120°; C4-C5-C6-C7 -179°; C6-C7-C8-C9 -120°", "relative_energy_ev": 0.001}
{"conformer": "4", "shape": "C2-C3-C4-C5 -125°; C4-C5-C6-C7 -179°; C6-C7-C8-C9 1°", "relative_energy_ev": 0.003}
{"conformer": "5", "shape": "C2-C3-C4-C5 -118°; C4-C5-C6-C7 -180°; C6-C7-C8-C9 0°", "relative_energy_ev": 0.004}

CC[C@H]1COCCC[C@H]1CCN:

{"conformer": "1", "shape": "C1-C2-C3-C4 55°; C8-C9-C10-C11 -176°; C9-C10-C11-N12 174°; C10-C11-N12-H32 61°", "relative_energy_ev": 0.000}
{"conformer": "2", "shape": "C1-C2-C3-C4 53°; C8-C9-C10-C11 -68°; C9-C10-C11-N12 -61°; C10-C11-N12-H32 -170°", "relative_energy_ev": 0.025}
{"conformer": "3", "shape": "C1-C2-C3-C4 175°; C8-C9-C10-C11 -49°; C9-C10-C11-N12 -57°; C10-C11-N12-H32 178°", "relative_energy_ev": 0.029}
{"conformer": "4", "shape": "C1-C2-C3-C4 58°; C8-C9-C10-C11 -64°; C9-C10-C11-N12 81°; C10-C11-N12-H32 -178°", "relative_energy_ev": 0.044}
{"conformer": "5", "shape": "C1-C2-C3-C4 74°; C8-C9-C10-C11 -50°; C9-C10-C11-N12 -60°; C10-C11-N12-H32 -56°", "relative_energy_ev": 0.064}